Geometry (computed, gas phase, Å, at the energy minimum):

COC(=O)[C@H]1C[C@@H](S(N)(=O)=O)S[C@@H]1C(=O)Oc1cnnnc1S, C10H12N4O6S3

35
COC(=O)[C@H]1C[C@@H](S(N)(=O)=O)S[C@@H]1C(=O)Oc1cnnnc1S C10H12N4O6S3
C 0.7971 -2.8161 -3.6373
O 1.2726 -2.0990 -2.4877
C 0.3805 -1.2695 -1.9419
O -0.7361 -1.1000 -2.3626
C 0.9613 -0.5677 -0.7374
C 2.1183 0.3637 -1.0945
C 2.4097 1.1746 0.1639
S 3.1651 2.7523 -0.1846
N 2.0515 3.5019 -1.1229
O 4.3001 2.4988 -1.0139
O 3.2820 3.4321 1.0638
S 0.8456 1.4062 1.0675
C -0.0818 0.2986 -0.0559
C -1.0487 -0.5160 0.7579
O -0.9649 -1.6786 1.0148
O -2.0717 0.2843 1.1978
C -2.9991 -0.3295 2.0133
C -4.1335 -0.9166 1.5161
N -5.0538 -1.4567 2.3248
N -4.8665 -1.4284 3.6277
N -3.7936 -0.8769 4.1676
C -2.8522 -0.3261 3.3920
S -1.4530 0.3943 4.1401
H 0.5151 -2.1200 -4.4223
H -0.0627 -3.4224 -3.3675
H 1.6254 -3.4388 -3.9522
H 1.3039 -1.3317 -0.0373
H 1.8077 1.0405 -1.8922
H 3.0003 -0.1792 -1.4224
H 3.1346 0.6837 0.8136
H 1.5091 4.1827 -0.6121
H 2.4772 3.8699 -1.9609
H -0.6418 0.8881 -0.7797
H -4.3296 -0.9650 0.4541
H -1.8681 0.0662 5.3703

Rotational constants (GHz): 0.300, 0.126, 0.095

CC(=O)Cc1cccnc1CO, C9H11NO2

23
CC(=O)Cc1cccnc1CO C9H11NO2
C -0.8912 -1.8627 -1.8091
C -0.3018 -2.2837 -0.4901
O 0.3939 -3.2670 -0.3728
C -0.5836 -1.3826 0.7036
C 0.3210 -0.1754 0.6427
C 1.6906 -0.3274 0.8268
C 2.5227 0.7815 0.7467
C 1.9497 2.0143 0.4791
N 0.6370 2.1767 0.2960
C -0.1591 1.1114 0.3741
C -1.6305 1.4010 0.1614
O -1.8592 2.7497 -0.1339
H -1.9786 -1.9328 -1.7603
H -0.5181 -2.5002 -2.6040
H -0.6424 -0.8212 -2.0155
H -0.3805 -1.9580 1.6045
H -1.6302 -1.0824 0.7056
H 2.0961 -1.3113 1.0252
H 3.5895 0.6929 0.8874
H 2.5554 2.9074 0.4066
H -2.1819 1.1176 1.0647
H -2.0100 0.7791 -0.6557
H -0.9888 3.1731 -0.0830

Rotational constants (GHz): 1.308, 0.731, 0.523